Vibrations (calculated, isolated molecules, harmonic)

**NC(=O)CNS(=O)(=O)c1cccc(S)c1, C8H10N2O3S2**

Vibrational wavenumbers, cm⁻¹: 16, 33, 56, 68, 108, 128, 139, 185, 222, 229, 261, 275, 322, 332, 365, 395, 436, 449, 475, 498, 521, 580, 586, 609, 656, 668, 695, 700, 800, 807, 838, 898, 910, 928, 938, 999, 1012, 1018, 1105, 1106, 1116, 1149, 1153, 1190, 1209, 1246, 1299, 1314, 1336, 1388, 1417, 1449, 1475, 1491, 1501, 1620, 1628, 1634, 1772, 2716, 3059, 3117, 3185, 3196, 3204, 3218, 3513, 3603, 3739
Zero-point energy: 4.978 eV
Entropy at 298.15 K (vibrations below 60 cm^-1 counted as 60): 518.6 J/(mol K)
Rotational constants (GHz): 0.650, 0.393, 0.339

**NC(=O)c1cccc(S(=O)(=O)NCC(F)(F)F)c1, C9H9F3N2O3S**

Vibrational wavenumbers, cm⁻¹: 12, 26, 42, 60, 70, 100, 118, 154, 196, 210, 235, 285, 299, 305, 364, 367, 368, 392, 404, 421, 465, 506, 518, 538, 551, 578, 594, 598, 629, 664, 697, 707, 761, 827, 833, 849, 864, 926, 966, 982, 1015, 1016, 1091, 1109, 1126, 1161, 1163, 1182, 1185, 1201, 1214, 1296, 1310, 1322, 1344, 1388, 1405, 1420, 1450, 1483, 1487, 1515, 1625, 1630, 1649, 1763, 3081, 3149, 3198, 3199, 3213, 3219, 3596, 3624, 3726
Zero-point energy: 5.148 eV
Entropy at 298.15 K (vibrations below 60 cm^-1 counted as 60): 552.9 J/(mol K)
Rotational constants (GHz): 0.526, 0.258, 0.222

**NC(=O)c1cccc(S(=O)(=O)NCC=O)c1, C9H10N2O4S**

Vibrational wavenumbers, cm⁻¹: 16, 28, 44, 54, 113, 126, 152, 169, 211, 229, 240, 292, 327, 355, 371, 391, 413, 415, 467, 489, 537, 562, 591, 599, 627, 686, 700, 719, 748, 763, 831, 840, 920, 934, 964, 966, 1015, 1016, 1090, 1097, 1109, 1127, 1161, 1180, 1185, 1199, 1257, 1307, 1314, 1343, 1390, 1392, 1408, 1439, 1453, 1495, 1514, 1626, 1630, 1648, 1761, 1784, 2979, 3021, 3057, 3197, 3206, 3210, 3217, 3537, 3599, 3731
Zero-point energy: 5.243 eV
Entropy at 298.15 K (vibrations below 60 cm^-1 counted as 60): 523.3 J/(mol K)
Rotational constants (GHz): 0.822, 0.258, 0.242

**NC(=O)c1cccc(S(=O)(=O)NCF)c1, C8H9FN2O3S**

Vibrational wavenumbers, cm⁻¹: 27, 52, 60, 85, 121, 137, 161, 235, 268, 276, 300, 353, 390, 401, 404, 419, 455, 502, 522, 550, 578, 593, 615, 628, 695, 709, 761, 803, 835, 850, 930, 967, 978, 1015, 1016, 1093, 1098, 1109, 1128, 1162, 1182, 1185, 1211, 1303, 1314, 1345, 1388, 1410, 1423, 1450, 1474, 1513, 1516, 1625, 1632, 1651, 1763, 3109, 3182, 3199, 3212, 3213, 3220, 3591, 3603, 3722
Zero-point energy: 4.818 eV
Entropy at 298.15 K (vibrations below 60 cm^-1 counted as 60): 495.9 J/(mol K)
Rotational constants (GHz): 0.864, 0.393, 0.307

**NC(=O)c1cccc(S(=O)(=O)NCS)c1, C8H10N2O3S2**

Vibrational wavenumbers, cm⁻¹: 19, 39, 54, 75, 119, 124, 155, 168, 235, 242, 293, 298, 321, 356, 370, 395, 415, 448, 482, 516, 554, 581, 590, 616, 630, 700, 707, 759, 763, 807, 834, 844, 911, 930, 967, 1014, 1018, 1055, 1090, 1100, 1107, 1127, 1162, 1184, 1208, 1239, 1309, 1334, 1344, 1389, 1391, 1440, 1451, 1507, 1514, 1623, 1630, 1648, 1761, 2706, 3030, 3143, 3197, 3198, 3210, 3218, 3557, 3598, 3730
Zero-point energy: 4.993 eV
Entropy at 298.15 K (vibrations below 60 cm^-1 counted as 60): 516.5 J/(mol K)
Rotational constants (GHz): 0.743, 0.258, 0.246

**NCCNS(=O)(=O)c1cccc(C=O)c1, C9H12N2O3S**

Vibrational wavenumbers, cm⁻¹: 20, 37, 68, 88, 119, 133, 167, 202, 231, 241, 253, 269, 297, 331, 358, 430, 440, 469, 504, 512, 591, 607, 656, 683, 701, 752, 818, 822, 878, 891, 925, 928, 963, 990, 1012, 1015, 1016, 1025, 1097, 1104, 1123, 1149, 1180, 1194, 1201, 1240, 1276, 1314, 1339, 1343, 1370, 1401, 1407, 1427, 1449, 1461, 1510, 1512, 1519, 1626, 1644, 1663, 1758, 2942, 2986, 3023, 3101, 3121, 3183, 3194, 3206, 3214, 3513, 3518, 3602
Zero-point energy: 5.787 eV
Entropy at 298.15 K (vibrations below 60 cm^-1 counted as 60): 506.8 J/(mol K)
Rotational constants (GHz): 0.770, 0.332, 0.296